# Geometry and vibrations, computed (isolated molecules, Å, at the energy minimum)

## COc1c(/C(CCO)=N/O)[nH]c(CN)c1Oc1nc2c([nH]1)CC2, C14H19N5O4

Harmonic vibrations (cm^-1): 22, 27, 45, 49, 63, 83, 90, 99, 109, 114, 142, 157, 174, 188, 206, 225, 230, 242, 248, 286, 303, 330, 334, 342, 359, 366, 393, 403, 413, 465, 479, 499, 535, 592, 614, 644, 654, 656, 683, 704, 720, 724, 787, 798, 803, 813, 837, 848, 884, 891, 907, 949, 988, 1006, 1011, 1026, 1040, 1042, 1052, 1083, 1090, 1111, 1116, 1164, 1169, 1170, 1187, 1200, 1202, 1228, 1231, 1262, 1272, 1280, 1289, 1312, 1354, 1364, 1373, 1380, 1396, 1418, 1423, 1448, 1465, 1477, 1481, 1488, 1499, 1505, 1507, 1524, 1526, 1532, 1542, 1561, 1576, 1640, 1647, 1652, 1666, 3015, 3021, 3041, 3060, 3064, 3079, 3094, 3101, 3109, 3122, 3132, 3141, 3158, 3355, 3488, 3575, 3655, 3806, 3849
Zero-point energy: 893 kJ/mol
Entropy at 298.15 K (vibrations below 60 cm^-1 counted as 60): 661.5 J/(mol K)
Rotational constants (GHz): 0.409, 0.153, 0.138

42
COc1c(/C(CCO)=N/O)[nH]c(CN)c1Oc1nc2c([nH]1)CC2 C14H19N5O4
C -1.6443 -1.6558 -2.0359
O -0.9403 -1.7956 -0.7943
C -1.1009 -0.7906 0.0934
C -1.0407 -0.9492 1.4724
C -0.8578 -2.1187 2.3099
C -0.6097 -3.4615 1.6917
C 0.8724 -3.6747 1.3999
O 1.6900 -3.4867 2.5419
N -0.8873 -1.8915 3.5773
O -0.6454 -3.0681 4.3227
N -1.1860 0.2979 2.0314
C -1.3610 1.2442 1.0686
C -1.4615 2.6978 1.3568
N -0.1242 3.3216 1.3327
C -1.3012 0.5964 -0.1464
O -1.4394 1.2171 -1.3698
C -0.2663 1.5273 -1.9872
N 0.0099 1.1646 -3.2181
C 1.2049 1.8290 -3.4242
C 1.6056 2.5305 -2.3539
N 0.6604 2.3324 -1.3696
C 3.0095 2.7783 -2.8771
C 2.5223 1.9809 -4.1655
H -2.6727 -1.3457 -1.8514
H -1.6330 -2.6432 -2.4867
H -1.1535 -0.9391 -2.6896
H -0.9661 -4.2342 2.3703
H -1.1587 -3.5325 0.7558
H 1.2077 -2.9631 0.6459
H 1.0047 -4.6823 0.9966
H 1.1617 -3.6698 3.3237
H -0.7170 -2.7496 5.2246
H -1.2188 0.4337 3.0263
H -1.9834 2.8479 2.3065
H -2.0569 3.1652 0.5740
H 0.4497 2.9299 2.0694
H -0.2018 4.3143 1.5177
H 0.5423 2.7474 -0.4448
H 3.2950 3.8150 -3.0467
H 3.8039 2.2621 -2.3397
H 3.0806 1.0589 -4.3212
H 2.5071 2.5593 -5.0876

## CO/C=C(\Cc1ccnc(C#CN(C)C)n1)c1nn[nH]c1CO, C15H18N6O2

Harmonic vibrations (cm^-1): 19, 21, 31, 32, 51, 54, 61, 72, 88, 107, 137, 148, 152, 162, 170, 187, 192, 217, 230, 252, 272, 288, 310, 336, 368, 373, 436, 445, 449, 482, 503, 518, 532, 556, 588, 599, 600, 672, 694, 718, 736, 753, 793, 807, 835, 844, 872, 956, 962, 979, 997, 1001, 1005, 1025, 1058, 1079, 1091, 1104, 1111, 1122, 1129, 1172, 1176, 1184, 1198, 1202, 1208, 1234, 1246, 1257, 1267, 1277, 1296, 1339, 1340, 1367, 1372, 1394, 1411, 1428, 1449, 1452, 1466, 1472, 1484, 1485, 1492, 1498, 1503, 1505, 1507, 1514, 1521, 1538, 1599, 1614, 1637, 1737, 2288, 3010, 3021, 3021, 3046, 3049, 3089, 3095, 3099, 3101, 3106, 3148, 3149, 3155, 3159, 3176, 3210, 3660, 3715
Zero-point energy: 858 kJ/mol
Entropy at 298.15 K (vibrations below 60 cm^-1 counted as 60): 679.8 J/(mol K)
Rotational constants (GHz): 0.304, 0.180, 0.167

41
CO/C=C(\Cc1ccnc(C#CN(C)C)n1)c1nn[nH]c1CO C15H18N6O2
C -4.9119 0.5814 1.2488
O -3.8400 -0.3181 1.0238
C -2.7133 -0.0115 1.7179
C -1.6926 -0.8660 1.8312
C -1.7161 -2.2466 1.2422
C -0.5983 -2.4584 0.2529
C -0.0402 -3.7169 0.0415
C 0.9891 -3.8057 -0.8799
N 1.4569 -2.7509 -1.5497
C 0.8549 -1.5879 -1.2747
C 1.3413 -0.4210 -1.9423
C 1.7140 0.5724 -2.5315
N 2.1116 1.6566 -3.1971
C 1.4978 2.9223 -2.8131
C 3.5266 1.7304 -3.5355
N -0.1524 -1.3905 -0.4103
C -0.4519 -0.4469 2.4823
N 0.1532 -1.1960 3.4556
N 1.2838 -0.6402 3.7794
N 1.4086 0.4632 3.0272
C 0.3630 0.6210 2.1868
C 0.2961 1.6876 1.1491
O 1.5242 1.8154 0.4491
H -5.7265 0.2638 0.6069
H -4.6233 1.6017 0.9889
H -5.2347 0.5500 2.2904
H -2.6831 0.9744 2.1704
H -2.6707 -2.4166 0.7430
H -1.6187 -2.9892 2.0365
H -0.3848 -4.5825 0.5872
H 1.4700 -4.7528 -1.0886
H 1.6644 3.6431 -3.6112
H 1.9133 3.3069 -1.8781
H 0.4293 2.7729 -2.6871
H 3.8656 0.7520 -3.8618
H 3.6557 2.4433 -4.3474
H 4.1282 2.0516 -2.6800
H 2.2555 1.0026 3.0679
H 0.1050 2.6605 1.6018
H -0.5307 1.4482 0.4779
H 1.5812 1.0763 -0.1704